## Isomers, computed (isolated molecules, 298.15 K)

### C5H11NO5S (±2 kJ/mol)

| isomer | ΔH relative to the lowest isomer listed (kJ/mol) |
| --- | --- |
| COCOC(=O)[C@H](N)S(C)(=O)=O | 5.3 |
| COCNS(=O)(=O)COC(C)=O | 0.0 |

### C12H15NO (±3 kJ/mol)

| isomer | ΔH relative to the lowest isomer listed (kJ/mol) |
| --- | --- |
| C=CC[N@]1C[C@H]1c1ccc(OC)cc1 | 113.4 |
| C=CC[C@H]1CN1c1ccc(OC)cc1 | 109.1 |
| CC(=O)C[C@H]1C[N@@]1Cc1ccccc1 | 5.3 |
| CC(=O)C[N@]1C[C@@H]1c1ccc(C)cc1 | 0.0 |

### C6H9ClN2O2 (±2 kJ/mol)

| isomer | ΔH relative to the lowest isomer listed (kJ/mol) |
| --- | --- |
| CN(C)[C@H]1C(=O)NC(=O)[C@@H]1Cl | 117.3 |
| CC(=O)NC[C@](O)(C#N)CCl | 117.3 |
| CC(=O)N[C@H]1C(=O)N[C@@H]1CCl | 112.5 |
| CC(=O)N[C@H]1NC(=O)[C@H]1CCl | 107.0 |
| NC[C@H]1C(=O)NC(=O)[C@@H]1CCl | 36.0 |
| NC(=O)N1CC[C@H](Cl)CC1=O | 0.0 |

### C6H6N2O4 (±0.9 kJ/mol)

| isomer | ΔH relative to the lowest isomer listed (kJ/mol) |
| --- | --- |
| O=[N+]([O-])\C=C/C=C/C=C\[N+](=O)[O-] | 15.1 |
| O=[N+]([O-])\C=C/C=C/C=C/[N+](=O)[O-] | 8.6 |
| O=[N+]([O-])/C=C/C=C\C=C\[N+](=O)[O-] | 7.7 |
| O=[N+]([O-])/C=C/C=C/C=C/[N+](=O)[O-] | 0.0 |